# Proton affinities of CCCC(=O)C=CCC#N, computed (gas phase, 298.15 K, ±0.02 eV)

ion formed,atom,proton affinity (eV)
CCCC(=[OH+])C=CCC#N,O,8.714
CCCC(=O)C=CCC#[NH+],N,8.498